## Proton affinities (computed, isolated molecules, 298.15 K, machine-learned potential, ±0.5 kcal/mol)

### C=C=CC1CO1

ion formed	atom	proton affinity (kcal/mol)
C=C=CC1C[OH+]1	O	192.2

### COC(=O)n1nc(OC(F)(F)F)nc1C(=O)OCCS(C)(=O)=O

ion formed	atom	proton affinity (kcal/mol)
COC(=O)n1nc(OC(F)(F)F)[nH+]c1C(=O)OCCS(C)(=O)=O	N	211.2
COC(=O)n1[nH+]c(OC(F)(F)F)nc1C(=O)OCCS(C)(=O)=O	N	206.5
COC(=O)n1nc(OC(F)(F)F)nc1C(=[OH+])OCCS(C)(=O)=O	O	205.6
COC(=[OH+])n1nc(OC(F)(F)F)nc1C(=O)OCCS(C)(=O)=O	O	204.4
COC(=O)n1nc(OC(F)(F)F)nc1C(=O)OCCS(C)(=O)=[OH+]	O	195.0

### CC(=O)COc1cccc(C(C)C)c1

ion formed	atom	proton affinity (kcal/mol)
CC(=[OH+])COc1cccc(C(C)C)c1	O	201.3
CC(=O)C[OH+]c1cccc(C(C)C)c1	O	198.9

### COC(=O)COC(=O)C(N)OC(C)=O

ion formed	atom	proton affinity (kcal/mol)
COC(=O)COC(=O)C([NH3+])OC(C)=O	N	220.3
COC(=O)COC(=O)C(N)OC(C)=[OH+]	O	212.1
COC(=[OH+])COC(=O)C(N)OC(C)=O	O	211.5
COC(=O)COC(=[OH+])C(N)OC(C)=O	O	208.7
C[OH+]C(=O)COC(=O)C(N)OC(C)=O	O	196.2
COC(=O)C[OH+]C(=O)C(N)OC(C)=O	O	194.2

### NCCNC(=O)C(N)Cc1ccccc1

ion formed	atom	proton affinity (kcal/mol)
NC(Cc1ccccc1)C(=O)NCC[NH3+]	N	234.2
NCCNC(=O)C([NH3+])Cc1ccccc1	N	231.3

### OB(O)CCl

ion formed	atom	proton affinity (kcal/mol)
OB([OH2+])CCl	O	176.8

### C#CCC(=O)CC#C

ion formed	atom	proton affinity (kcal/mol)
C#CCC(=[OH+])CC#C	O	195.8

### C=C(C)C=CN(C)CC(C)=O

ion formed	atom	proton affinity (kcal/mol)
C=C(C)C=C[NH+](C)CC(C)=O	N	225.2

### CCCC(=O)NCF

ion formed	atom	proton affinity (kcal/mol)
CCCC(=[OH+])NCF	O	206.5

### NC(=O)CNC(=O)OCC(F)(F)F

ion formed	atom	proton affinity (kcal/mol)
NC(=[OH+])CNC(=O)OCC(F)(F)F	O	213.6

### CCC(O)CNC(C)=O

ion formed	atom	proton affinity (kcal/mol)
CCC(O)CNC(C)=[OH+]	O	223.0